## Computed bond strengths (isolated molecules, 298.15 K, ±0.5 kcal/mol)

### C#CCC(C)CCC

| bond | radicals formed | bond dissociation enthalpy (kcal/mol) |
| --- | --- | --- |
| C-C | [C]#C + [CH2]C(C)CCC | 125.9 |
| C-C | C#C[CH2] + C[CH]CCC | 77.5 |
| C-C | C#CC[CH]CCC + [CH3] | 89.8 |
| C-C | C#CC[CH]C + [CH2]CC | 88.7 |
| C-C | C#CCC([CH2])C + [CH2]C | 88.6 |
| C-C | C#CCC(C)C[CH2] + [CH3] | 89.2 |
| C-H | [C]#CCC(C)CCC + [H] | 133.0 |
| C-H | C#C[CH]C(C)CCC + [H] | 89.3 |
| C-H | C#CC[C](C)CCC + [H] | 98.1 |
| C-H | C#CCC([CH2])CCC + [H] | 102.4 |
| C-H | C#CCC(C)[CH]CC + [H] | 99.3 |
| C-H | C#CCC(C)C[CH]C + [H] | 98.4 |
| C-H | C#CCC(C)CC[CH2] + [H] | 101.2 |

### C#CCC(C)CCl

| bond | radicals formed | bond dissociation enthalpy (kcal/mol) |
| --- | --- | --- |
| C-C | [C]#C + [CH2]C(C)CCl | 126.0 |
| C-C | C#C[CH2] + C[CH]CCl | 76.9 |
| C-C | C#CC[CH]CCl + [CH3] | 89.3 |
| C-C | C#CC[CH]C + [CH2]Cl | 89.0 |
| C-Cl | C#CCC([CH2])C + [Cl] | 85.7 |
| C-H | [C]#CCC(C)CCl + [H] | 133.1 |
| C-H | C#C[CH]C(C)CCl + [H] | 90.0 |
| C-H | C#CC[C](C)CCl + [H] | 96.5 |
| C-H | C#CCC([CH2])CCl + [H] | 102.0 |
| C-H | C#CCC(C)[CH]Cl + [H] | 98.3 |

### C#CCC(C)CN(C)C

| bond | radicals formed | bond dissociation enthalpy (kcal/mol) |
| --- | --- | --- |
| C-C | [C]#C + [CH2]C(C)CN(C)C | 126.1 |
| C-C | C#C[CH2] + C[CH]CN(C)C | 77.9 |
| C-C | C#CC[CH]CN(C)C + [CH3] | 89.6 |
| C-C | C#CC[CH]C + [CH2]N(C)C | 81.4 |
| C-N | C#CCC([CH2])C + C[N]C | 80.0 |
| C-N | C#CCC(C)C[N]C + [CH3] | 77.6 |
| C-H | [C]#CCC(C)CN(C)C + [H] | 132.9 |
| C-H | C#C[CH]C(C)CN(C)C + [H] | 90.1 |
| C-H | C#CC[C](C)CN(C)C + [H] | 97.5 |
| C-H | C#CCC([CH2])CN(C)C + [H] | 102.0 |
| C-H | C#CCC(C)[CH]N(C)C + [H] | 92.3 |
| C-H | C#CCC(C)CN([CH2])C + [H] | 92.2 |

### C=CCC(C)CBr

| bond | radicals formed | bond dissociation enthalpy (kcal/mol) |
| --- | --- | --- |
| C-C | [CH]=C + [CH2]C(C)CBr | 101.2 |
| C-C | [CH2]C=C + C[CH]CBr | 71.0 |
| C-C | C=CC[CH]CBr + [CH3] | 86.3 |
| C-C | C=CC[CH]C + [CH2]Br | 89.8 |
| C-Br | [CH2]C(C)CC=C + [Br] | 72.3 |
| C-H | [CH]=CCC(C)CBr + [H] | 111.6 |
| C-H | C=[C]CC(C)CBr + [H] | 107.6 |
| C-H | C=C[CH]C(C)CBr + [H] | 86.0 |
| C-H | C=CC[C](C)CBr + [H] | 93.3 |
| C-H | [CH2]C(CBr)CC=C + [H] | 102.7 |
| C-H | C=CCC(C)[CH]Br + [H] | 99.6 |

### C=CCC(C)CC(=O)O

| bond | radicals formed | bond dissociation enthalpy (kcal/mol) |
| --- | --- | --- |
| C-C | [CH]=C + [CH2]C(C)CC(=O)O | 101.2 |
| C-C | [CH2]C=C + C[CH]CC(=O)O | 74.1 |
| C-C | C=CC[CH]CC(=O)O + [CH3] | 89.6 |
| C-C | C=CC[CH]C + [CH2]C(=O)O | 85.6 |
| C-C | [CH2]C(C)CC=C + O=[C]O | 93.7 |
| C-O | C=CCC(C)C[C]=O + [OH] | 109.4 |
| C-H | [CH]=CCC(C)CC(=O)O + [H] | 111.1 |
| C-H | C=[C]CC(C)CC(=O)O + [H] | 107.8 |
| C-H | C=C[CH]C(C)CC(=O)O + [H] | 86.4 |
| C-H | C=CC[C](C)CC(=O)O + [H] | 98.0 |
| C-H | [CH2]C(CC=C)CC(=O)O + [H] | 102.0 |
| C-H | C=CCC(C)[CH]C(=O)O + [H] | 94.5 |
| O-H | C=CCC(C)CC([O])=O + [H] | 109.3 |

### C=CCC(C)CC(N)=O

| bond | radicals formed | bond dissociation enthalpy (kcal/mol) |
| --- | --- | --- |
| C-C | [CH]=C + [CH2]C(C)CC(N)=O | 101.1 |
| C-C | [CH2]C=C + C[CH]CC(N)=O | 74.0 |
| C-C | C=CC[CH]CC(N)=O + [CH3] | 89.4 |
| C-C | C=CC[CH]C + [CH2]C(N)=O | 85.9 |
| C-C | [CH2]C(C)CC=C + N[C]=O | 88.0 |
| C-N | C=CCC(C)C[C]=O + [NH2] | 98.5 |
| C-H | [CH]=CCC(C)CC(N)=O + [H] | 111.0 |
| C-H | C=[C]CC(C)CC(N)=O + [H] | 107.3 |
| C-H | C=C[CH]C(C)CC(N)=O + [H] | 86.3 |
| C-H | C=CC[C](C)CC(N)=O + [H] | 97.3 |
| C-H | [CH2]C(CC=C)CC(N)=O + [H] | 101.5 |
| C-H | C=CCC(C)[CH]C(N)=O + [H] | 95.3 |
| N-H | C=CCC(C)CC([NH])=O + [H] | 112.0 |

### C=CCC(C)CCC

| bond | radicals formed | bond dissociation enthalpy (kcal/mol) |
| --- | --- | --- |
| C-C | [CH]=C + [CH2]C(C)CCC | 100.5 |
| C-C | [CH2]C=C + C[CH]CCC | 73.0 |
| C-C | C=CC[CH]CCC + [CH3] | 88.4 |
| C-C | C=CC[CH]C + [CH2]CC | 87.6 |
| C-C | [CH2]C(C)CC=C + [CH2]C | 88.2 |
| C-C | [CH2]CC(C)CC=C + [CH3] | 89.2 |
| C-H | [CH]=CCC(C)CCC + [H] | 111.1 |
| C-H | C=[C]CC(C)CCC + [H] | 107.4 |
| C-H | C=C[CH]C(C)CCC + [H] | 84.5 |
| C-H | C=CC[C](C)CCC + [H] | 97.1 |
| C-H | [CH2]C(CC=C)CCC + [H] | 101.6 |
| C-H | C=CCC(C)[CH]CC + [H] | 99.0 |
| C-H | C=CCC(C)C[CH]C + [H] | 98.3 |
| C-H | [CH2]CCC(C)CC=C + [H] | 101.4 |

### C=CCC(C)CCN

| bond | radicals formed | bond dissociation enthalpy (kcal/mol) |
| --- | --- | --- |
| C-C | [CH]=C + [CH2]C(C)CCN | 100.6 |
| C-C | [CH2]C=C + C[CH]CCN | 72.8 |
| C-C | C=CC[CH]CCN + [CH3] | 88.5 |
| C-C | C=CC[CH]C + [CH2]CN | 87.9 |
| C-C | [CH2]C(C)CC=C + [CH2]N | 81.6 |
| C-N | [CH2]CC(C)CC=C + [NH2] | 85.2 |
| C-H | [CH]=CCC(C)CCN + [H] | 111.1 |
| C-H | C=[C]CC(C)CCN + [H] | 107.2 |
| C-H | C=C[CH]C(C)CCN + [H] | 85.8 |
| C-H | C=CC[C](C)CCN + [H] | 96.7 |
| C-H | [CH2]C(CC=C)CCN + [H] | 101.6 |
| C-H | C=CCC(C)[CH]CN + [H] | 99.1 |
| C-H | C=CCC(C)C[CH]N + [H] | 91.4 |
| N-H | C=CCC(C)CC[NH] + [H] | 99.3 |